Computed reaction enthalpies from bond strengths (isolated molecules, 298.15 K, bond dissociation enthalpies in kJ/mol, ±2 kJ/mol)

CC(=O)NCCCB(O)O + chlorine, ClCl -> CC(=O)NCCl + OB(O)CCCl; broken C-C in CC(=O)NCCCB(O)O 363, Cl-Cl in chlorine, ClCl 242; formed C-Cl in CC(=O)NCCl 323, C-Cl in OB(O)CCCl 354; ΔH 605 - 677 = -72 kJ/mol